Effects of one substituent, calculated (isolated molecules, 298.15 K, ±2 kJ/mol):

Bond dissociation enthalpy

| substituent | molecule | product | bond dissociation enthalpy (kJ/mol) |
| --- | --- | --- | --- |
| mercapto | O=CC(S)CCF | O=C[CH]S + [CH2]CF | 301 |
| propynyl | CC#CC(C=O)CCF | CC#C[CH]C=O + [CH2]CF | 303 |
| dimethylphosphino | CP(C)C(C=O)CCF | CP(C)[CH]C=O + [CH2]CF | 323 |
| cyano | N#CC(C=O)CCF | N#C[CH]C=O + [CH2]CF | 328 |
| methyl | CC(C=O)CCF | C[CH]C=O + [CH2]CF | 334 |
| cyclobutyl | O=CC(CCF)C1CCC1 | O=C[CH]C1CCC1 + [CH2]CF | 335 |
| carbamoyl | NC(=O)C(C=O)CCF | NC(=O)[CH]C=O + [CH2]CF | 337 |
| H | O=CCCCF | [CH2]C=O + [CH2]CF | 353 |

| substituent | molecule | product | bond dissociation enthalpy (kJ/mol) |
| --- | --- | --- | --- |
| H | C=Cc1ccncc1 | C=Cc1c[c]ncc1 + [H] | 449 |
| ethyl | C=Cc1ccncc1CC | C=Cc1c[c]ncc1CC + [H] | 449 |
| aminomethyl | C=Cc1ccncc1CN | C=Cc1c[c]ncc1CN + [H] | 450 |
| tert-butyl | C=Cc1ccncc1C(C)(C)C | C=Cc1c[c]ncc1C(C)(C)C + [H] | 450 |
| methyl | C=Cc1ccncc1C | C=Cc1c[c]ncc1C + [H] | 450 |
| isopropyl | C=Cc1ccncc1C(C)C | C=Cc1c[c]ncc1C(C)C + [H] | 450 |
| methylthio | C=Cc1ccncc1SC | C=Cc1c[c]ncc1SC + [H] | 450 |
| methoxycarbonyl | C=Cc1ccncc1C(=O)OC | C=Cc1c[c]ncc1C(=O)OC + [H] | 451 |
| vinyl | C=Cc1ccncc1C=C | C=Cc1c[c]ncc1C=C + [H] | 451 |
| phenyl | C=Cc1ccncc1-c1ccccc1 | C=Cc1c[c]ncc1-c1ccccc1 + [H] | 451 |
| methylsulfonyl | C=Cc1ccncc1S(C)(=O)=O | C=Cc1c[c]ncc1S(C)(=O)=O + [H] | 451 |
| formyl | C=Cc1ccncc1C=O | C=Cc1c[c]ncc1C=O + [H] | 451 |
| carbamoyl | C=Cc1ccncc1C(N)=O | C=Cc1c[c]ncc1C(N)=O + [H] | 451 |
| dimethylamino | C=Cc1ccncc1N(C)C | C=Cc1c[c]ncc1N(C)C + [H] | 451 |
| trifluoromethyl | C=Cc1ccncc1C(F)(F)F | C=Cc1c[c]ncc1C(F)(F)F + [H] | 451 |
| ethynyl | C#Cc1cnccc1C=C | C#Cc1cn[c]cc1C=C + [H] | 452 |
| bromo | C=Cc1ccncc1Br | C=Cc1c[c]ncc1Br + [H] | 453 |
| amino | C=Cc1ccncc1N | C=Cc1c[c]ncc1N + [H] | 454 |
| nitro | C=Cc1ccncc1[N+](=O)[O-] | C=Cc1c[c]ncc1[N+](=O)[O-] + [H] | 454 |
| fluoro | C=Cc1ccncc1F | C=Cc1c[c]ncc1F + [H] | 455 |

Deprotonation enthalpy

| substituent | molecule | product | deprotonation enthalpy (kJ/mol) |
| --- | --- | --- | --- |
| methylsulfonyl | CS(=O)(=O)CNC(=O)NCC(N)=O | CS(=O)(=O)CNC(=O)[N-]CC(N)=O | 1398 |
| bromo | NC(=O)CNC(=O)NCBr | NC(=O)C[N-]C(=O)NCBr | 1408 |
| nitro | NC(=O)CNC(=O)NC[N+](=O)[O-] | NC(=O)C[N-]C(=O)NC[N+](=O)[O-] | 1410 |
| cyano | N#CCNC(=O)NCC(N)=O | N#CCNC(=O)[N-]CC(N)=O | 1415 |
| chloro | NC(=O)CNC(=O)NCCl | NC(=O)C[N-]C(=O)NCCl | 1417 |
| acetamido | CC(=O)NCNC(=O)NCC(N)=O | CC(=O)NCNC(=O)[N-]CC(N)=O | 1432 |
| methylthio | CSCNC(=O)NCC(N)=O | CSCNC(=O)[N-]CC(N)=O | 1433 |
| hydroxy | NC(=O)CNC(=O)NCO | NC(=O)C[N-]C(=O)NCO | 1434 |
| formyl | NC(=O)CNC(=O)NCC=O | NC(=O)C[N-]C(=O)NCC=O | 1434 |
| acetoxy | CC(=O)OCNC(=O)NCC(N)=O | CC(=O)OCNC(=O)[N-]CC(N)=O | 1434 |
| methoxy | COCNC(=O)NCC(N)=O | COCNC(=O)[N-]CC(N)=O | 1438 |
| ethynyl | C#CCNC(=O)NCC(N)=O | C#CCNC(=O)[N-]CC(N)=O | 1444 |
| benzyl | NC(=O)CNC(=O)NCCc1ccccc1 | NC(=O)C[N-]C(=O)NCCc1ccccc1 | 1449 |
| amino | NCNC(=O)NCC(N)=O | NCNC(=O)[N-]CC(N)=O | 1450 |
| vinyl | C=CCNC(=O)NCC(N)=O | C=CCNC(=O)[N-]CC(N)=O | 1452 |
| aminomethyl | NCCNC(=O)NCC(N)=O | NCCNC(=O)[N-]CC(N)=O | 1454 |
| tert-butyl | CC(C)(C)CNC(=O)NCC(N)=O | CC(C)(C)CNC(=O)[N-]CC(N)=O | 1456 |
| isopropyl | CC(C)CNC(=O)NCC(N)=O | CC(C)CNC(=O)[N-]CC(N)=O | 1457 |
| H | CNC(=O)NCC(N)=O | CNC(=O)[N-]CC(N)=O | 1461 |
| dimethylamino | CN(C)CNC(=O)NCC(N)=O | CN(C)CNC(=O)[N-]CC(N)=O | 1463 |